## Enthalpies of homolysis of C#CCC#CCN, calculated (isolated molecules, 298.15 K, ±1.8 kJ/mol)

{"bond": "C-N", "radicals_formed": "C#CCC#C[CH2] + amino radical ([NH2])", "enthalpy_of_homolysis_kj_per_mol": 309}
{"bond": "C-H", "radicals_formed": "C#C[CH]C#CCN + hydrogen atom ([H])", "enthalpy_of_homolysis_kj_per_mol": 336}
{"bond": "C-H", "radicals_formed": "C#CCC#C[CH]N + hydrogen atom ([H])", "enthalpy_of_homolysis_kj_per_mol": 343}
{"bond": "N-H", "radicals_formed": "C#CCC#CC[NH] + hydrogen atom ([H])", "enthalpy_of_homolysis_kj_per_mol": 424}
{"bond": "C-C", "radicals_formed": "C#C[CH2] + [C]#CCN", "enthalpy_of_homolysis_kj_per_mol": 460}
{"bond": "C-C", "radicals_formed": "[C]#C + [CH2]C#CCN", "enthalpy_of_homolysis_kj_per_mol": 463}
{"bond": "C-C", "radicals_formed": "[C]#CCC#C + [CH2]N", "enthalpy_of_homolysis_kj_per_mol": 490}
{"bond": "C-H", "radicals_formed": "[C]#CCC#CCN + hydrogen atom ([H])", "enthalpy_of_homolysis_kj_per_mol": 559}